**Conformers of C=C(C)B(O)O (computed, gas phase, atoms numbered as in the SMILES, hydrogens last, ±0.1 kcal/mol)**

conformer	shape	ΔE (kcal/mol)
1	C1-C2-B4-O5 177°; C2-B4-O5-H12 -180°; C2-B4-O6-H13 -1°	0.00
2	C1-C2-B4-O5 178°; C2-B4-O5-H12 0°; C2-B4-O6-H13 -1°	2.37
3	C1-C2-B4-O5 179°; C2-B4-O5-H12 -180°; C2-B4-O6-H13 180°	2.57

13
C=C(C)B(O)O conformer 1, 0.00 kcal/mol
C -0.943 0.669 1.171
C -0.378 0.086 0.106
C -1.223 -0.426 -1.028
B 1.176 -0.094 0.007
O 1.668 -0.759 -1.074
O 2.074 0.367 0.929
H -2.016 0.793 1.254
H -0.362 1.045 2.006
H -0.953 0.067 -1.961
H -2.283 -0.265 -0.840
H -1.052 -1.492 -1.183
H 2.625 -0.823 -1.045
H 1.666 0.834 1.657

13
C=C(C)B(O)O conformer 2, 2.37 kcal/mol
C 1.363 -0.185 0.859
C 0.282 0.085 0.117
C 0.163 1.413 -0.584
B -0.890 -0.958 -0.044
O -2.009 -0.663 -0.763
O -0.879 -2.202 0.507
H 2.171 0.528 0.977
H 1.489 -1.126 1.382
H 0.094 1.280 -1.666
H 1.020 2.053 -0.380
H -0.734 1.947 -0.265
H -1.993 0.217 -1.137
H -0.079 -2.389 0.996

13
C=C(C)B(O)O conformer 3, 2.57 kcal/mol
C 0.164 -1.479 -0.906
C -0.204 -0.327 -0.329
C -1.528 0.315 -0.637
B 0.761 0.374 0.678
O 0.349 1.562 1.219
O 1.957 -0.220 0.975
H -0.478 -1.990 -1.614
H 1.119 -1.934 -0.681
H -2.122 0.438 0.269
H -2.099 -0.280 -1.349
H -1.389 1.314 -1.052
H 0.965 1.970 1.829
H 2.506 0.257 1.598